Calculated enthalpies of isomers (gas phase, 298.15 K)

C11H11NO5 (±0.7 kcal/mol)

isomer: ΔH relative to the lowest isomer listed (kcal/mol)
COC(=O)c1cccc(NC(=O)CC(=O)O)c1: 0.0
C=C[C@H](O)OC(=O)Cc1ccc([N+](=O)[O-])cc1: 97.2
O=C(O)CCO/C=C/c1ccc([N+](=O)[O-])cc1: 97.3
COCC(=O)C(=O)Cc1ccc([N+](=O)[O-])cc1: 115.9

C6H13N3O (±0.5 kcal/mol)

C=CCNC(=O)[C@H](N)CN: 0.0
C=C[C@H](N)C(=O)NCCN: 2.2
CN(C)NC(=O)NC1CC1: 28.2

C9H15NO3 (±0.2 kcal/mol)

CC(=O)N[C@H]1C[C@H](C(C)C)C(=O)O1: 0.0
CC(=O)N[C@H]1C[C@@H](C(C)C)C(=O)O1: 0.6

C7H5F3N4O (±0.7 kcal/mol)

CNc1cnc(C#N)nc1OC(F)(F)F: 0.0
Cn1ncc2nc(OC(F)(F)F)cnc21: 2.1
FC(F)(F)COc1ccc2[nH]nnc2n1: 9.9
ONc1[nH]nc2cnc(C(F)(F)F)cc12: 38.6
C#CN[C@H](O)c1ncnnc1C(F)(F)F: 69.1

C16H18N2 (±0.3 kcal/mol)

C/N=C(\Cc1ccc(C)cc1)c1ccc(N)cc1: 0.0
C/N=C(/Cc1ccc(C)cc1)c1ccc(N)cc1: 0.8

C18H29N (±0.8 kcal/mol)

CC(C)(C)[C@H](Cc1ccccn1)CC1CCCCC1: 0.0
CC[C@H]1CC[C@H]2CCC[C@@H]3CCC[C@@H](C#N)[C@@]32CC1: 2.2
CC(C)c1ccccc1[C@H](C)[C@@H]1CCCC[C@@H]1CN: 2.4
C[C@H]1CCC[C@H]1C#C[C@H]1CCCN[C@H]2CCCC[C@H]12: 42.4
CC(C)(C)[C@H]1C[C@H]2C[C@H]2[C@@H](C#C[C@H]2CCCNC2)C1: 61.7

C15H20O (±0.3 kcal/mol)

CC(=O)c1cccc(/C=C/CC(C)(C)C)c1: 0.0
CC(=O)c1cccc(/C=C\CC(C)(C)C)c1: 2.2

C11H14ClN2O3PS (±0.3 kcal/mol)

C[P@](C[C@H](N)S(C)(=O)=O)c1cc(Cl)cc2conc12: 0.0
C[P@](C[C@@H](N)S(C)(=O)=O)c1cc(Cl)cc2conc12: 0.0